Calculated geometry and vibrations of C#CCC[C@@H](C#N)SC, C7H9NS (gas phase, Å, at the energy minimum)

18
C7H9NS
H -2.342 0.764 0.340
H -0.539 3.182 -2.618
C -1.066 -0.765 -0.496
H -0.784 -1.140 -1.480
H 3.520 -1.769 1.170
H 3.116 -0.149 0.575
C 2.740 -1.013 1.119
H 2.448 -0.729 2.127
H -1.546 -1.577 0.051
H -2.951 0.046 -1.139
N -0.290 0.425 2.684
H 0.683 0.474 -0.295
C -0.968 2.391 -2.054
C -2.046 0.400 -0.645
C -0.072 0.081 1.601
C -1.476 1.503 -1.417
C 0.214 -0.358 0.234
S 1.358 -1.766 0.244

Harmonic vibrations (cm^-1): 41, 58, 92, 131, 155, 175, 211, 244, 302, 320, 345, 495, 538, 567, 651, 661, 730, 747, 845, 882, 918, 979, 986, 1027, 1078, 1108, 1189, 1223, 1272, 1348, 1362, 1374, 1382, 1476, 1486, 1492, 1494, 2176, 2284, 3046, 3053, 3058, 3065, 3098, 3118, 3138, 3152, 3460
Zero-point energy: 88.7 kcal/mol
Entropy at 298.15 K (vibrations below 60 cm^-1 counted as 60): 430.8 J/(mol K)
Rotational constants (GHz): 2.042, 0.815, 0.735